Effects of one substituent (calculated, gas phase, 298.15 K, machine-learned potential, ±0.03 eV):

**Bond dissociation enthalpy**

{"substituent": "vinyl", "molecule": "C=CNC(=O)Nc1ccc(F)cc1", "product": "C=C[NH] + O=[C]Nc1ccc(F)cc1", "bond_dissociation_enthalpy_ev": 3.499}
{"substituent": "propargyl", "molecule": "C#CCNC(=O)Nc1ccc(F)cc1", "product": "C#CC[NH] + O=[C]Nc1ccc(F)cc1", "bond_dissociation_enthalpy_ev": 4.051}
{"substituent": "cyanomethyl", "molecule": "N#CCNC(=O)Nc1ccc(F)cc1", "product": "N#CC[NH] + O=[C]Nc1ccc(F)cc1", "bond_dissociation_enthalpy_ev": 4.069}
{"substituent": "allyl", "molecule": "C=CCNC(=O)Nc1ccc(F)cc1", "product": "C=CC[NH] + O=[C]Nc1ccc(F)cc1", "bond_dissociation_enthalpy_ev": 4.080}
{"substituent": "H", "molecule": "NC(=O)Nc1ccc(F)cc1", "product": "[NH2] + O=[C]Nc1ccc(F)cc1", "bond_dissociation_enthalpy_ev": 4.175}
{"substituent": "trimethylsilyl", "molecule": "C[Si](C)(C)NC(=O)Nc1ccc(F)cc1", "product": "C[Si](C)(C)[NH] + O=[C]Nc1ccc(F)cc1", "bond_dissociation_enthalpy_ev": 4.534}

**Loss of hydrogen bromide**

{"substituent": "formyl", "molecule": "O=CC(Br)CO", "product": "O=CC=CO + Br", "reaction_enthalpy_ev": 0.084}
{"substituent": "cyano", "molecule": "N#CC(Br)CO", "product": "N#CC=CO + Br", "reaction_enthalpy_ev": 0.186}
{"substituent": "bromo", "molecule": "OCC(Br)Br", "product": "OC=CBr + Br", "reaction_enthalpy_ev": 0.437}
{"substituent": "trifluoromethyl", "molecule": "OCC(Br)C(F)(F)F", "product": "OC=CC(F)(F)F + Br", "reaction_enthalpy_ev": 0.439}
{"substituent": "vinyl", "molecule": "C=CC(Br)CO", "product": "C=CC=CO + Br", "reaction_enthalpy_ev": 0.462}
{"substituent": "4-cyanophenyl", "molecule": "N#Cc1ccc(C(Br)CO)cc1", "product": "N#Cc1ccc(C=CO)cc1 + Br", "reaction_enthalpy_ev": 0.482}
{"substituent": "4-(trifluoromethyl)phenyl", "molecule": "OCC(Br)c1ccc(C(F)(F)F)cc1", "product": "OC=Cc1ccc(C(F)(F)F)cc1 + Br", "reaction_enthalpy_ev": 0.501}
{"substituent": "methoxy", "molecule": "COC(Br)CO", "product": "COC=CO + Br", "reaction_enthalpy_ev": 0.736}

**Proton affinity**

{"substituent": "nitro", "molecule": "O=C(CBr)Nc1cccc([N+](=O)[O-])c1", "product": "O=[N+]([O-])c1cccc(NC(=[OH+])CBr)c1", "proton_affinity_ev": 8.636}
{"substituent": "cyano", "molecule": "N#Cc1cccc(NC(=O)CBr)c1", "product": "N#Cc1cccc(NC(=[OH+])CBr)c1", "proton_affinity_ev": 8.652}
{"substituent": "formyl", "molecule": "O=Cc1cccc(NC(=O)CBr)c1", "product": "O=Cc1cccc(NC(=[OH+])CBr)c1", "proton_affinity_ev": 8.818}
{"substituent": "vinyl", "molecule": "C=Cc1cccc(NC(=O)CBr)c1", "product": "C=Cc1cccc(NC(=[OH+])CBr)c1", "proton_affinity_ev": 8.971}
{"substituent": "methyl", "molecule": "Cc1cccc(NC(=O)CBr)c1", "product": "Cc1cccc(NC(=[OH+])CBr)c1", "proton_affinity_ev": 9.017}
{"substituent": "methylthio", "molecule": "CSc1cccc(NC(=O)CBr)c1", "product": "CSc1cccc(NC(=[OH+])CBr)c1", "proton_affinity_ev": 9.057}
{"substituent": "cyclopropyl", "molecule": "O=C(CBr)Nc1cccc(C2CC2)c1", "product": "[OH+]=C(CBr)Nc1cccc(C2CC2)c1", "proton_affinity_ev": 9.071}
{"substituent": "hydroxymethyl", "molecule": "O=C(CBr)Nc1cccc(CO)c1", "product": "OCc1cccc(NC(=[OH+])CBr)c1", "proton_affinity_ev": 9.151}